# Calculated enthalpies of homolysis (gas phase, 298.15 K, machine-learned potential, ±2 kJ/mol)

## ONc1c[nH]c(Oc2cncnc2)c1

bond: radicals formed | enthalpy of homolysis (kJ/mol)
C-H: ONc1[c]c(Oc2cncnc2)[nH]c1 + [H] | 508
C-H: ONc1[c][nH]c(Oc2cncnc2)c1 + [H] | 475
C-H: ONc1c[nH]c(Oc2cn[c]nc2)c1 + [H] | 460
C-H: ONc1c[nH]c(Oc2[c]ncnc2)c1 + [H] | 447
C-N: [NH]O + [c]1c[nH]c(Oc2cncnc2)c1 | 368
C-O: ONc1c[c][nH]c1 + [O]c1cncnc1 | 366
N-H: ONC1=C[N]C(Oc2cncnc2)=C1 + [H] | 334
N-H: O[N]c1c[nH]c(Oc2cncnc2)c1 + [H] | 302
O-H: [O]Nc1c[nH]c(Oc2cncnc2)c1 + [H] | 301
C-O: [O]c1cc(NO)c[nH]1 + [c]1cncnc1 | 250
N-O: [OH] + [NH]c1c[nH]c(Oc2cncnc2)c1 | 192

## CC(O)C(O)CC(=O)O

O-H: CC(O)C(O)CC([O])=O + [H] | 467
C-O: CC(O)C(O)C[C]=O + [OH] | 463
O-H: CC(O)C([O])CC(=O)O + [H] | 459
O-H: CC([O])C(O)CC(=O)O + [H] | 450
C-H: [CH2]C(O)C(O)CC(=O)O + [H] | 427
C-O: CC(O)[CH]CC(=O)O + [OH] | 411
C-O: C[CH]C(O)CC(=O)O + [OH] | 410
C-H: CC(O)C(O)[CH]C(=O)O + [H] | 404
C-C: [CH2]C(O)C(C)O + O=[C]O | 401
C-H: CC(O)[C](O)CC(=O)O + [H] | 397
C-H: C[C](O)C(O)CC(=O)O + [H] | 394
C-C: [CH3] + O=C(O)CC(O)[CH]O | 365
C-C: CC(O)[CH]O + [CH2]C(=O)O | 362
C-C: C[CH]O + O=C(O)C[CH]O | 356

## FC(F)c1snnc1Cl

C-C: F[CH]F + Clc1[c]snn1 | 457
C-F: [F] + F[CH]c1snnc1Cl | 433
C-Cl: FC(F)c1[c]nns1 + [Cl] | 408
C-H: F[C](F)c1snnc1Cl + [H] | 389